## Calculated bond lengths and angles of CO/C(Cc1ccc(Cl)cc1)=N/C[S@](C)=O (gas phase, atoms numbered as in the SMILES, hydrogens last)

bond: length (Å)
- C1-O2: 1.426
- O2-C3: 1.339
- C3-C4: 1.511
- C4-C5: 1.508
- C5:C6: 1.395
- C6:C7: 1.389
- C7:C8: 1.389
- C8-Cl9: 1.734
- C8:C10: 1.387
- C10:C11: 1.390
- C3=N12: 1.275
- N12-C13: 1.429
- C13-S14: 1.828
- S14-C15: 1.792
- S14=O16: 1.487
- C11:C5: 1.391
- C1-H17: 1.084
- C1-H18: 1.088
- C1-H19: 1.087
- C4-H20: 1.086
- C4-H21: 1.093
- C6-H22: 1.082
- C7-H23: 1.080
- C10-H24: 1.080
- C11-H25: 1.082
- C13-H26: 1.093
- C13-H27: 1.091
- C15-H28: 1.089
- C15-H29: 1.086
- C15-H30: 1.087

angle: value (degrees)
- C1-O2-C3: 116.3
- O2-C3-C4: 110.6
- O2-C3-N12: 119.6
- C4-C3-N12: 129.6
- C3-C4-C5: 113.1
- C4-C5-C6: 120.0
- C4-C5-C11: 120.9
- C6-C5-C11: 119.1
- C5-C6-C7: 120.5
- C6-C7-C8: 119.3
- C7-C8-Cl9: 119.5
- C7-C8-C10: 121.1
- Cl9-C8-C10: 119.4
- C8-C10-C11: 118.9